# Computed deprotonation enthalpies (isolated molecules, 298.15 K, ±0.5 kcal/mol)

## OCC(CO)C1CC1

{"ion_formed": "[O-]CC(CO)C1CC1", "atom": "O", "deprotonation_enthalpy_kcal_per_mol": 359.2}

## OCC(CO)CCCl

{"ion_formed": "[O-]CC(CO)CCCl", "atom": "O", "deprotonation_enthalpy_kcal_per_mol": 354.0}

## OCC(COC(F)(F)F)C1CO1

{"ion_formed": "[O-]CC(COC(F)(F)F)C1CO1", "atom": "O", "deprotonation_enthalpy_kcal_per_mol": 361.8}

## OCC(CS)c1ccc(C(F)(F)F)cc1

{"ion_formed": "OCC(C[S-])c1ccc(C(F)(F)F)cc1", "atom": "S", "deprotonation_enthalpy_kcal_per_mol": 336.1}
{"ion_formed": "[O-]CC(CS)c1ccc(C(F)(F)F)cc1", "atom": "O", "deprotonation_enthalpy_kcal_per_mol": 359.0}